# Length of the C-C bond by substituent (computed, isolated molecules)

| substituent | molecule | length of the C-C bond (Å) |
| --- | --- | --- |
| carboxy | O=C(O)c1cccc(CCc2ccccc2)c1 | 1.503 |
| dimethylphosphoryl | CP(C)(=O)c1cccc(CCc2ccccc2)c1 | 1.502 |
| formyl | O=Cc1cccc(CCc2ccccc2)c1 | 1.503 |
| isopropyl | CC(C)c1cccc(CCc2ccccc2)c1 | 1.503 |
| chloromethyl | ClCc1cccc(CCc2ccccc2)c1 | 1.503 |
| acetoxy | CC(=O)Oc1cccc(CCc2ccccc2)c1 | 1.503 |
| fluoro | Fc1cccc(CCc2ccccc2)c1 | 1.503 |
| cyano | N#Cc1cccc(CCc2ccccc2)c1 | 1.502 |
| methylthio | CSc1cccc(CCc2ccccc2)c1 | 1.503 |
| amino | Nc1cccc(CCc2ccccc2)c1 | 1.503 |
| methyl | Cc1cccc(CCc2ccccc2)c1 | 1.503 |
| methylperoxy | COOc1cccc(CCc2ccccc2)c1 | 1.503 |
| H | c1ccc(CCc2ccccc2)cc1 | 1.503 |
| vinyl | C=Cc1cccc(CCc2ccccc2)c1 | 1.503 |
| hydroxymethyl | OCc1cccc(CCc2ccccc2)c1 | 1.502 |
| phosphono | O=P(O)(O)c1cccc(CCc2ccccc2)c1 | 1.502 |